A distorted molecule: calculated positions (Å) and forces (meV/Å, ±9); atoms in the order of the SMILES, hydrogens last

C[S@@](=O)[C@H]1C[C@H]1c1ccc(Cl)cc1:

Energy above the relaxed shape: 7505 meV

atom x y z Fx Fy Fz
C1 2.017 2.362 1.830 -9879 1003 6603
S2 0.496 1.289 1.327 1253 3168 -923
O3 -0.663 2.193 1.619 497 -905 162
C4 0.900 1.612 -0.454 -2518 -41 2870
C5 1.739 0.603 -0.990 3361 -436 -2910
C6 0.311 0.472 -1.326 -703 4223 -2837
C7 -0.559 -0.577 -0.798 4233 -3015 -2650
C8 -1.749 -0.393 -0.349 -7535 1128 5456
C9 -2.797 -1.452 0.376 18513 -6055 -8535
C10 -2.238 -2.860 0.053 5674 13614 -3725
Cl11 -3.086 -3.955 0.532 -5934 -9847 3411
C12 -0.866 -2.983 -0.741 -1862 -2420 3595
C13 -0.042 -1.947 -1.025 -742 1251 500
H14 1.880 3.331 1.511 -798 2011 -1076
H15 2.861 2.073 1.627 8748 -3758 -2236
H16 1.868 2.447 3.054 566 -373 -3041
H17 0.845 2.680 -0.701 142 -700 -35
H18 2.203 -0.152 -0.395 27 -297 718
H19 2.479 0.968 -1.763 -1037 -692 654
H20 0.005 1.079 -2.339 617 -2251 2194
H21 -2.082 0.677 -0.069 572 -1583 -933
H22 -3.570 -1.084 0.585 -11509 4406 3597
H23 -0.439 -4.037 -0.574 -759 1506 -939
H24 1.007 -2.102 -1.344 -927 65 80